## Conformers, computed (gas phase, atoms numbered as in the SMILES, hydrogens last, from a machine-learned potential, ±0.1 kcal/mol)

### CS/C(C[C@H]1CO1)=N/O

{"conformer": "1", "shape": "C1-S2-C3-C4 177°; S2-C3-C4-C5 -101°; C3-C4-C5-C6 91°; C3-N8-O9-H18 178°", "energy_above_the_lowest_kcal_per_mol": 0.00}
{"conformer": "2", "shape": "C1-S2-C3-C4 -176°; S2-C3-C4-C5 93°; C3-C4-C5-C6 97°; C3-N8-O9-H18 -176°", "energy_above_the_lowest_kcal_per_mol": 0.34}
{"conformer": "3", "shape": "C1-S2-C3-C4 -178°; S2-C3-C4-C5 103°; C3-C4-C5-C6 -148°; C3-N8-O9-H18 -178°", "energy_above_the_lowest_kcal_per_mol": 0.61}

18
CS/C(C[C@H]1CO1)=N/O conformer 1, 0.00 kcal/mol
C -1.5875 0.8892 2.4665
S -0.1119 0.0076 1.9463
C -0.5392 -0.4256 0.3104
C 0.5326 -1.1345 -0.4677
C 1.2258 -0.1869 -1.4119
C 2.4187 0.5409 -0.9900
O 2.5176 -0.5989 -1.8533
N -1.6942 -0.1064 -0.1394
O -1.8333 -0.5269 -1.4830
H -1.7574 1.7487 1.8252
H -1.4010 1.2114 3.4876
H -2.4504 0.2315 2.4316
H 1.2721 -1.5523 0.2149
H 0.0786 -1.9483 -1.0317
H 0.6021 0.2413 -2.1867
H 2.7982 0.3872 0.0126
H 2.6644 1.4863 -1.4548
H -2.7353 -0.2642 -1.6766

18
CS/C(C[C@H]1CO1)=N/O conformer 2, 0.34 kcal/mol
C 0.5498 -1.0415 -2.9996
S 0.7706 0.4678 -2.0518
C 0.6209 -0.1327 -0.4180
C 0.6753 0.9198 0.6530
C -0.7061 1.4035 1.0125
C -1.4183 0.8630 2.1646
O -0.7952 2.1543 2.2207
N 0.4566 -1.3881 -0.2321
O 0.3341 -1.6842 1.1449
H 0.6273 -0.7532 -4.0447
H 1.3251 -1.7590 -2.7495
H -0.4260 -1.4738 -2.7993
H 1.2675 1.7629 0.2947
H 1.1540 0.5106 1.5404
H -1.2867 1.8137 0.1931
H -0.9361 0.0971 2.7563
H -2.4999 0.8822 2.1833
H 0.2870 -2.6425 1.1313

18
CS/C(C[C@H]1CO1)=N/O conformer 3, 0.61 kcal/mol
C -1.2685 -0.5227 2.9340
S -0.4213 0.6996 1.9273
C -0.6872 0.0554 0.3298
C -0.0560 0.8269 -0.7958
C 1.1900 0.1455 -1.2950
C 2.3105 0.9221 -1.8169
O 2.3648 0.3463 -0.5083
N -1.3718 -1.0180 0.1916
O -1.4607 -1.3733 -1.1777
H -2.3236 -0.5593 2.6808
H -1.1396 -0.2029 3.9648
H -0.8230 -1.5019 2.7863
H -0.7769 0.9010 -1.6103
H 0.1988 1.8300 -0.4549
H 1.0580 -0.8715 -1.6429
H 2.2388 2.0027 -1.8345
H 2.9802 0.4768 -2.5409
H -2.0126 -2.1568 -1.1373

### CS/C(C[C@H]1CO1)=N\O

{"conformer": "1", "shape": "C1-S2-C3-C4 -145°; S2-C3-C4-C5 -63°; C3-C4-C5-C6 94°; C3-N8-O9-H18 179°", "energy_above_the_lowest_kcal_per_mol": 0.00}
{"conformer": "2", "shape": "C1-S2-C3-C4 145°; S2-C3-C4-C5 -82°; C3-C4-C5-C6 94°; C3-N8-O9-H18 -177°", "energy_above_the_lowest_kcal_per_mol": 0.01}
{"conformer": "3", "shape": "C1-S2-C3-C4 -144°; S2-C3-C4-C5 77°; C3-C4-C5-C6 92°; C3-N8-O9-H18 177°", "energy_above_the_lowest_kcal_per_mol": 0.10}
{"conformer": "4", "shape": "C1-S2-C3-C4 138°; S2-C3-C4-C5 -68°; C3-C4-C5-C6 -142°; C3-N8-O9-H18 -179°", "energy_above_the_lowest_kcal_per_mol": 0.31}
{"conformer": "5", "shape": "C1-S2-C3-C4 -64°; S2-C3-C4-C5 103°; C3-C4-C5-C6 -155°; C3-N8-O9-H18 -3°", "energy_above_the_lowest_kcal_per_mol": 1.69}

18
CS/C(C[C@H]1CO1)=N\O conformer 1, 0.00 kcal/mol
C 1.1213 2.5192 -0.7257
S 0.9203 0.7229 -0.7316
C -0.5199 0.4285 0.2382
C -0.4845 -0.8260 1.0671
C -0.3880 -2.0510 0.1969
C 0.9011 -2.6620 -0.1196
O 0.0275 -3.2450 0.8543
N -1.6098 1.0994 0.2794
O -1.6228 2.1888 -0.5986
H 0.4822 2.9967 -1.4571
H 0.9190 2.9146 0.2645
H 2.1690 2.6785 -0.9692
H -1.3998 -0.8660 1.6559
H 0.3716 -0.8080 1.7413
H -1.2052 -2.1919 -0.5029
H 1.8023 -2.2186 0.2845
H 1.0134 -3.2331 -1.0313
H -2.4977 2.5530 -0.4463

18
CS/C(C[C@H]1CO1)=N\O conformer 2, 0.01 kcal/mol
C 0.9266 -2.3198 0.9058
S 1.0122 -1.2247 -0.5293
C -0.5672 -0.4600 -0.6374
C -0.5380 0.9667 -1.1148
C -0.2043 1.9158 0.0045
C 1.1646 2.3579 0.2490
O 0.2167 3.2194 -0.3927
N -1.7243 -0.9483 -0.3921
O -1.6868 -2.2939 -0.0067
H 0.4334 -1.8169 1.7314
H 0.4167 -3.2456 0.6730
H 1.9649 -2.5095 1.1679
H -1.5158 1.2117 -1.5266
H 0.2072 1.0790 -1.9042
H -0.8994 1.9102 0.8375
H 1.9540 1.9887 -0.3927
H 1.4599 2.6672 1.2428
H -2.6203 -2.4979 0.0845

18
CS/C(C[C@H]1CO1)=N\O conformer 3, 0.10 kcal/mol
C 2.7614 -0.5405 0.0478
S 1.2668 -1.5552 -0.0071
C 0.0370 -0.5322 -0.7375
C -1.3455 -0.7252 -0.1790
C -1.5041 -0.0613 1.1632
C -2.0025 1.3070 1.2533
O -2.8488 0.1925 1.5646
N 0.1506 0.3200 -1.6852
O 1.4497 0.3995 -2.2032
H 3.2726 -0.5303 -0.9062
H 2.5138 0.4716 0.3513
H 3.3819 -1.0041 0.8112
H -1.5474 -1.7943 -0.0802
H -2.0677 -0.3034 -0.8754
H -0.8653 -0.4314 1.9569
H -2.2553 1.8293 0.3390
H -1.7350 1.9239 2.1010
H 1.3379 1.0342 -2.9146

18
CS/C(C[C@H]1CO1)=N\O conformer 4, 0.31 kcal/mol
C -2.0504 -1.2915 1.4265
S -0.4036 -0.6640 1.8326
C 0.4747 -0.7780 0.3096
C 1.3453 0.4001 -0.0278
C 0.5387 1.6333 -0.3295
C 0.9454 2.5613 -1.3813
O -0.1304 1.6415 -1.5899
N 0.4841 -1.7483 -0.5238
O -0.2954 -2.8334 -0.1090
H -2.3434 -0.9407 0.4417
H -2.0825 -2.3730 1.4632
H -2.7111 -0.8607 2.1747
H 1.9569 0.1360 -0.8890
H 2.0055 0.6095 0.8183
H -0.0640 2.0139 0.4871
H 1.8398 2.3485 -1.9534
H 0.6528 3.6013 -1.3226
H -0.1625 -3.4560 -0.8275

### C1C[C@H]2C[C@H]3CNCO[C@H]3C[C@H]2C1

{"conformer": "1", "shape": "C2 on C3 equatorial; C6 on C5 equatorial; O9 on C10 axial; C13 on C12 axial; C4 on C5 axial; C11 on C10 equatorial", "energy_above_the_lowest_kcal_per_mol": 0.00}
{"conformer": "2", "shape": "differs in other angles", "energy_above_the_lowest_kcal_per_mol": 6.03}
{"conformer": "3", "shape": "differs in other angles", "energy_above_the_lowest_kcal_per_mol": 6.47}

### C1C[C@H]2C[C@H]3CNCO[C@H]3C[C@@H]2C1

{"conformer": "1", "shape": "differs in other angles", "energy_above_the_lowest_kcal_per_mol": 0.00}
{"conformer": "2", "shape": "differs in other angles", "energy_above_the_lowest_kcal_per_mol": 2.88}
{"conformer": "3", "shape": "differs in other angles", "energy_above_the_lowest_kcal_per_mol": 7.06}

### C1C[C@H]2C[C@H]3CNCO[C@@H]3C[C@@H]2C1

{"conformer": "1", "shape": "C2 on C3 equatorial; C6 on C5 equatorial; O9 on C10 equatorial; C13 on C12 equatorial; C4 on C5 equatorial; C11 on C10 equatorial", "energy_above_the_lowest_kcal_per_mol": 0.00}
{"conformer": "2", "shape": "C2 on C3 equatorial; C6 on C5 equatorial; O9 on C10 equatorial; C13 on C12 equatorial; C4 on C5 equatorial; C11 on C10 equatorial", "energy_above_the_lowest_kcal_per_mol": 3.30}
{"conformer": "3", "shape": "differs in other angles", "energy_above_the_lowest_kcal_per_mol": 6.35}

### S/C=C/Cl

{"conformer": "1", "shape": "H5-S1-C2-C3 0°", "energy_above_the_lowest_kcal_per_mol": 0.00}
{"conformer": "2", "shape": "H5-S1-C2-C3 -180°", "energy_above_the_lowest_kcal_per_mol": 0.40}

7
S/C=C/Cl conformer 1, 0.00 kcal/mol
S 0.3545 0.7468 1.7388
C 0.2089 0.6049 0.0011
C -0.2017 -0.4725 -0.6629
Cl -0.3033 -0.4909 -2.3849
H -0.0532 -0.4932 2.0319
H 0.4900 1.5039 -0.5294
H -0.4952 -1.3991 -0.1947

7
S/C=C/Cl conformer 2, 0.40 kcal/mol
S -0.5613 -1.6572 -0.4735
C 0.0205 -0.1674 0.2501
C 0.1378 0.9528 -0.4582
Cl 0.7118 2.4149 0.2510
H -0.4824 -2.3894 0.6390
H 0.2850 -0.1898 1.2964
H -0.1114 1.0360 -1.5047